## Isomers, computed (isolated molecules, 298.15 K)

### C8H15NO3 (±2 kJ/mol)

{"isomer": "CC(C)[C@H]1CCC[C@H]([N+](=O)[O-])O1", "enthalpy_above_the_lowest_of_these_kj_per_mol": 306.1}
{"isomer": "COCN[C@H](C(=O)O)C1CCC1", "enthalpy_above_the_lowest_of_these_kj_per_mol": 151.9}
{"isomer": "CC(C)(C)N[C@H](C(=O)O)[C@@H]1CO1", "enthalpy_above_the_lowest_of_these_kj_per_mol": 128.9}
{"isomer": "O=C(O)[C@H](NCCO)C1CCC1", "enthalpy_above_the_lowest_of_these_kj_per_mol": 124.4}
{"isomer": "O=C(O)[C@H](CCO)NC1CCC1", "enthalpy_above_the_lowest_of_these_kj_per_mol": 116.6}
{"isomer": "COC(=O)[C@H]1CCC[C@@H](CN)O1", "enthalpy_above_the_lowest_of_these_kj_per_mol": 76.1}
{"isomer": "CC(C)(C)[C@H](N)C(=O)OCC=O", "enthalpy_above_the_lowest_of_these_kj_per_mol": 68.2}
{"isomer": "CN(C)[C@H]1CCC[C@@H](C(=O)O)O1", "enthalpy_above_the_lowest_of_these_kj_per_mol": 61.4}
{"isomer": "CO[C@H]1CCC[C@@H](NC(C)=O)O1", "enthalpy_above_the_lowest_of_these_kj_per_mol": 54.1}
{"isomer": "CC(=O)O[C@H]1CCC[C@H](CN)O1", "enthalpy_above_the_lowest_of_these_kj_per_mol": 33.0}
{"isomer": "CC(=O)N[C@H]1CCC[C@@H](CO)O1", "enthalpy_above_the_lowest_of_these_kj_per_mol": 31.3}
{"isomer": "CC(=O)[C@H](NC(C)(C)C)C(=O)O", "enthalpy_above_the_lowest_of_these_kj_per_mol": 0.0}

### C7H10F3NO2 (±1 kJ/mol)

{"isomer": "CN(C)[C@H]1COC(=O)[C@H]1C(F)(F)F", "enthalpy_above_the_lowest_of_these_kj_per_mol": 12.5}
{"isomer": "CN(C)[C@H]1COC(=O)[C@@H]1C(F)(F)F", "enthalpy_above_the_lowest_of_these_kj_per_mol": 0.0}

### C6H9NO2Si (±0.8 kJ/mol)

{"isomer": "CC#CCC(=O)O/N=C/[SiH3]", "enthalpy_above_the_lowest_of_these_kj_per_mol": 1.7}
{"isomer": "CC#CCC(=O)O/N=C\\[SiH3]", "enthalpy_above_the_lowest_of_these_kj_per_mol": 0.0}

### C5H6N2O (±0.8 kJ/mol)

{"isomer": "C#C[C@H]1NC(=O)[C@@H]1N", "enthalpy_above_the_lowest_of_these_kj_per_mol": 0.7}
{"isomer": "C#C[C@H]1NC(=O)[C@H]1N", "enthalpy_above_the_lowest_of_these_kj_per_mol": 0.0}